## Vibrations of CC(=O)OC[C@@H](C#N)CO, C6H9NO3 (computed, isolated molecules, harmonic)

Vibrational wavenumbers, cm⁻¹: 46, 59, 88, 132, 162, 180, 190, 250, 341, 358, 428, 478, 534, 585, 602, 634, 690, 820, 848, 938, 987, 1019, 1067, 1076, 1110, 1121, 1137, 1222, 1282, 1291, 1341, 1348, 1402, 1415, 1429, 1447, 1479, 1487, 1503, 1516, 1783, 2295, 3036, 3066, 3069, 3099, 3113, 3144, 3160, 3187, 3746
Zero-point energy: 95.4 kcal/mol
Entropy at 298.15 K (vibrations below 60 cm^-1 counted as 60): 428.1 J/(mol K)
Rotational constants (GHz): 1.729, 1.063, 0.781